# Calculated vibrations (gas phase, harmonic)

## O=C(O)C/C=C\B(O)O, C4H7BO4

Harmonic vibrations (cm^-1): 44, 89, 135, 158, 178, 304, 346, 432, 441, 553, 584, 606, 638, 674, 749, 764, 808, 829, 925, 955, 1019, 1023, 1040, 1138, 1160, 1233, 1262, 1308, 1326, 1410, 1434, 1447, 1496, 1672, 1788, 3086, 3138, 3147, 3165, 3645, 3758, 3853
Zero-point energy: 321.6 kJ/mol
Entropy at 298.15 K (vibrations below 60 cm^-1 counted as 60): 392.3 J/(mol K)
Rotational constants (GHz): 3.512, 0.937, 0.789

## O=C([C@@H]1CS[C@@H](/C=C/NO)C1)N(CO)c1nnon1, C9H13N5O4S

Harmonic vibrations (cm^-1): 22, 28, 38, 55, 61, 73, 85, 119, 136, 145, 158, 198, 210, 260, 264, 312, 327, 350, 370, 388, 440, 486, 492, 512, 531, 563, 610, 614, 652, 702, 727, 737, 762, 776, 816, 847, 868, 882, 901, 940, 954, 972, 982, 1012, 1020, 1042, 1052, 1062, 1068, 1097, 1108, 1142, 1157, 1188, 1220, 1232, 1255, 1264, 1276, 1286, 1314, 1321, 1330, 1354, 1376, 1386, 1411, 1427, 1452, 1471, 1485, 1503, 1506, 1513, 1622, 1714, 1738, 3053, 3070, 3078, 3096, 3098, 3118, 3124, 3141, 3175, 3206, 3504, 3798, 3827
Zero-point energy: 640.3 kJ/mol
Entropy at 298.15 K (vibrations below 60 cm^-1 counted as 60): 588.3 J/(mol K)
Rotational constants (GHz): 0.448, 0.250, 0.175

## O=C([C@@H]1CS[C@@H](/C=C\NO)C1)N(CO)c1nnon1, C9H13N5O4S

Harmonic vibrations (cm^-1): 15, 28, 39, 49, 54, 70, 105, 111, 131, 139, 154, 205, 242, 254, 279, 315, 333, 356, 380, 388, 444, 465, 486, 522, 538, 575, 611, 655, 658, 713, 716, 741, 762, 764, 778, 821, 834, 883, 896, 938, 948, 954, 969, 1011, 1038, 1049, 1054, 1061, 1066, 1102, 1108, 1133, 1134, 1174, 1202, 1224, 1258, 1261, 1291, 1298, 1312, 1336, 1348, 1355, 1377, 1409, 1426, 1430, 1457, 1484, 1486, 1491, 1504, 1513, 1615, 1700, 1736, 3056, 3065, 3082, 3090, 3098, 3120, 3144, 3164, 3172, 3212, 3468, 3795, 3829
Zero-point energy: 640.3 kJ/mol
Entropy at 298.15 K (vibrations below 60 cm^-1 counted as 60): 586.8 J/(mol K)
Rotational constants (GHz): 0.546, 0.205, 0.162